## Vibrations of CC(=O)OCNC(=O)[C@H](CC=O)C(N)=O, C8H12N2O5, computed (isolated molecules, harmonic)

Frequencies (harmonic, cm-1): 27, 41, 52, 59, 62, 81, 97, 144, 157, 204, 204, 235, 262, 307, 340, 385, 424, 440, 489, 502, 542, 583, 618, 632, 681, 682, 716, 743, 779, 830, 869, 900, 933, 967, 997, 1051, 1062, 1074, 1099, 1129, 1152, 1168, 1215, 1267, 1279, 1305, 1336, 1352, 1372, 1395, 1408, 1425, 1445, 1479, 1481, 1487, 1488, 1608, 1628, 1722, 1756, 1760, 1801, 3024, 3056, 3067, 3071, 3112, 3120, 3142, 3184, 3189, 3455, 3548, 3707
Zero-point energy: 5.790 eV
Entropy at 298.15 K (vibrations below 60 cm^-1 counted as 60): 537.7 J/(mol K)
Rotational constants (GHz): 1.085, 0.352, 0.295